Bonds broken and formed (computed, gas phase, 298.15 K, bond dissociation enthalpies in kcal/mol, machine-learned potential, ±0.7 kcal/mol):

O=C1OC(Cc2ccccc2)CC1[N+](=O)[O-] + BrBr → O=C1OC(Br)CC1[N+](=O)[O-] + BrCc1ccccc1; broken C-C in O=C1OC(Cc2ccccc2)CC1[N+](=O)[O-] 80.8, Br-Br in BrBr 46.0; formed C-Br in O=C1OC(Br)CC1[N+](=O)[O-] 68.1, C-Br in BrCc1ccccc1 58.5; ΔH 126.8 - 126.6 = 0.2 kcal/mol